Reaction thermochemistry, calculated (gas phase, 298.15 K, from a machine-learned potential, ±0.6 kcal/mol)

{"reaction": "CSCCC(C)C=O + methane (C) = acetaldehyde (CC=O) + CCCCSC", "type": "exchange of groups with methane", "delta_h_kcal_per_mol": 4.8, "gibbs_energy_of_reaction_kcal_per_mol": 1.1}
{"reaction": "CSCCC(C)C=O + methylamine (CN) = CN=CC(C)CCSC + water (O)", "type": "imine formation with methylamine", "delta_h_kcal_per_mol": -4.4, "gibbs_energy_of_reaction_kcal_per_mol": -3.7}